# Bonds broken and formed (calculated, gas phase, 298.15 K, bond dissociation enthalpies in kcal/mol, ±0.4 kcal/mol)

methylthiooxirane, CSC1CO1 + chloromethane, CCl → CSC1OC1C + hydrogen chloride, Cl
Broken: C-H in methylthiooxirane, CSC1CO1 103.4, C-Cl in chloromethane, CCl 83.6
Formed: C-C in CSC1OC1C 96.5, H-Cl in hydrogen chloride, Cl 103.0
ΔH = 187.0 - 199.5 = -12.5 kcal/mol

chloromethyloxirane, ClCC1CO1 + chloromethane, CCl → ethyloxirane, CCC1CO1 + chlorine, ClCl
Broken: C-Cl in chloromethyloxirane, ClCC1CO1 81.5, C-Cl in chloromethane, CCl 83.6
Formed: C-C in ethyloxirane, CCC1CO1 87.7, Cl-Cl in chlorine, ClCl 57.8
ΔH = 165.1 - 145.5 = 19.6 kcal/mol

difluoromethyloxirane, FC(F)C1CO1 + hydrogen chloride, Cl → FC(F)C1(Cl)CO1 + hydrogen, [H][H]
Broken: C-H in difluoromethyloxirane, FC(F)C1CO1 105.0, Cl-H in hydrogen chloride, Cl 103.0
Formed: C-Cl in FC(F)C1(Cl)CO1 88.3, H-H in hydrogen, [H][H] 104.1
ΔH = 208.0 - 192.4 = 15.6 kcal/mol

fluoromethyloxirane, FCC1CO1 + chloromethane, CCl → CC1OC1CF + hydrogen chloride, Cl
Broken: C-H in fluoromethyloxirane, FCC1CO1 103.3, C-Cl in chloromethane, CCl 83.6
Formed: C-C in CC1OC1CF 96.4, H-Cl in hydrogen chloride, Cl 103.0
ΔH = 186.9 - 199.4 = -12.5 kcal/mol

aminomethyloxirane, NCC1CO1 + hydrogen sulfide, S → NCC1OC1S + hydrogen, [H][H]
Broken: C-H in aminomethyloxirane, NCC1CO1 103.8, S-H in hydrogen sulfide, S 90.9
Formed: C-S in NCC1OC1S 80.2, H-H in hydrogen, [H][H] 104.1
ΔH = 194.7 - 184.3 = 10.4 kcal/mol